**Effects of one substituent, calculated (gas phase, 298.15 K, ±0.03 eV)**

Bond dissociation enthalpy:

substituent: molecule | product | bond dissociation enthalpy (eV)
- H: CC(C)(C)c1ncccn1 | CC(C)(C)c1n[c]ccn1 + [H] | 4.581
- ethyl: CCc1ccnc(C(C)(C)C)n1 | CCc1c[c]nc(C(C)(C)C)n1 + [H] | 4.582
- isopropenyl: C=C(C)c1ccnc(C(C)(C)C)n1 | C=C(C)c1c[c]nc(C(C)(C)C)n1 + [H] | 4.587
- phenyl: CC(C)(C)c1nccc(-c2ccccc2)n1 | CC(C)(C)c1n[c]cc(-c2ccccc2)n1 + [H] | 4.598
- ethynyl: C#Cc1ccnc(C(C)(C)C)n1 | C#Cc1c[c]nc(C(C)(C)C)n1 + [H] | 4.603
- formyl: CC(C)(C)c1nccc(C=O)n1 | CC(C)(C)c1n[c]cc(C=O)n1 + [H] | 4.613
- hydroxymethyl: CC(C)(C)c1nccc(CO)n1 | CC(C)(C)c1n[c]cc(CO)n1 + [H] | 4.621
- acetoxy: CC(=O)Oc1ccnc(C(C)(C)C)n1 | CC(=O)Oc1c[c]nc(C(C)(C)C)n1 + [H] | 4.632
- nitro: CC(C)(C)c1nccc([N+](=O)[O-])n1 | CC(C)(C)c1n[c]cc([N+](=O)[O-])n1 + [H] | 4.641
- fluoro: CC(C)(C)c1nccc(F)n1 | CC(C)(C)c1n[c]cc(F)n1 + [H] | 4.643
- hydroxy: CC(C)(C)c1nccc(O)n1 | CC(C)(C)c1n[c]cc(O)n1 + [H] | 4.645
- trifluoromethoxy: CC(C)(C)c1nccc(OC(F)(F)F)n1 | CC(C)(C)c1n[c]cc(OC(F)(F)F)n1 + [H] | 4.652

Deprotonation enthalpy:

substituent: molecule | product | deprotonation enthalpy (eV)
- cyano: N#Cc1ccc(-c2ccc([N+](=O)[O-])cc2)[nH]1 | N#Cc1ccc(-c2ccc([N+](=O)[O-])cc2)[n-]1 | 13.890
- 2-hydroxyethyl: O=[N+]([O-])c1ccc(-c2ccc(CCO)[nH]2)cc1 | O=[N+]([O-])c1ccc(-c2ccc(CCO)[n-]2)cc1 | 14.273
- chloromethyl: O=[N+]([O-])c1ccc(-c2ccc(CCl)[nH]2)cc1 | O=[N+]([O-])c1ccc(-c2ccc(CCl)[n-]2)cc1 | 14.279
- methoxymethyl: COCc1ccc(-c2ccc([N+](=O)[O-])cc2)[nH]1 | COCc1ccc(-c2ccc([N+](=O)[O-])cc2)[n-]1 | 14.431
- H: O=[N+]([O-])c1ccc(-c2ccc[nH]2)cc1 | O=[N+]([O-])c1ccc(-c2ccc[n-]2)cc1 | 14.537
- methyl: Cc1ccc(-c2ccc([N+](=O)[O-])cc2)[nH]1 | Cc1ccc(-c2ccc([N+](=O)[O-])cc2)[n-]1 | 14.560